Computed vibrations of c1ccc2c(c1)NCO2, C7H7NO (gas phase, harmonic):

Harmonic vibrations (cm^-1): 170, 208, 303, 412, 426, 545, 558, 615, 711, 716, 757, 801, 818, 863, 885, 940, 961, 985, 1030, 1064, 1109, 1133, 1170, 1182, 1265, 1270, 1311, 1370, 1406, 1433, 1500, 1518, 1536, 1654, 1659, 3048, 3152, 3189, 3200, 3211, 3218, 3516
Zero-point energy: 3.522 eV
Entropy at 298.15 K (vibrations below 60 cm^-1 counted as 60): 335.4 J/(mol K)
Rotational constants (GHz): 3.761, 1.609, 1.146